# Isomers, computed (gas phase, 298.15 K, machine-learned potential, ±1 kJ/mol)

## C8H11F3S

isomer,enthalpy above the lowest of these (kJ/mol)
FC(F)(F)[C@@H]1C[C@H]2CCS[C@H]2C1,0
FC(F)(F)[C@@H]1C[C@@H]2CCS[C@H]2C1,31
FC(F)(F)[C@@H]1C[C@@H]2CCS[C@@H]2C1,4
FC(F)(F)[C@@H]1C[C@H]2CCS[C@@H]2C1,31

## C11H19F2NS

isomer,enthalpy above the lowest of these (kJ/mol)
CC(C)[C@@H]1CS[C@@H]2[C@H]1CCCN2C(F)F,12
CC(C)[C@@H]1CS[C@H]2[C@@H]1CCCN2C(F)F,0
CC(C)[C@@H]1CS[C@H]2[C@H]1CCCN2C(F)F,12
CC(C)[C@@H]1CS[C@@H]2[C@@H]1CCCN2C(F)F,25